Relaxed molecules, calculated positions (Å). Atoms in the order of the SMILES, hydrogens last

O=Cc1ccc(C(=O)O)o1:

atom x y z
O1 -1.027 -2.018 -2.896
C2 -0.169 -1.411 -2.295
C3 -0.426 -0.733 -1.027
C4 -1.548 -0.600 -0.258
C5 -1.162 0.176 0.863
C6 0.163 0.454 0.691
C7 1.074 1.223 1.544
O8 0.729 1.734 2.578
O9 2.317 1.293 1.045
O10 0.628 -0.093 -0.456
H11 0.864 -1.330 -2.667
H12 -2.514 -1.010 -0.488
H13 -1.762 0.502 1.694
H14 2.831 1.815 1.674

NCCO/C=C/S:

atom x y z
N1 -2.439 -0.959 0.435
C2 -1.247 -1.031 1.272
C3 -0.035 -0.654 0.461
O4 -0.180 0.713 0.101
C5 0.811 1.239 -0.662
C6 1.904 0.611 -1.104
S7 3.162 1.354 -2.085
H8 -3.260 -1.205 0.969
H9 -2.567 -0.006 0.119
H10 -1.286 -0.389 2.159
H11 -1.121 -2.059 1.612
H12 0.882 -0.784 1.043
H13 0.018 -1.267 -0.442
H14 0.615 2.279 -0.884
H15 2.101 -0.428 -0.889
H16 2.643 2.586 -2.102

C5=C6 E: O4 and S7 on opposite sides

C=C(CO/C=C/CF)B(O)O:

atom x y z
C1 -0.861 0.677 -2.087
C2 -0.746 -0.380 -1.275
C3 0.598 -1.032 -1.090
O4 0.851 -1.425 0.267
C5 1.191 -0.444 1.138
C6 1.315 0.865 0.905
C7 1.747 1.768 2.001
F8 0.713 2.633 2.359
B9 -2.011 -0.990 -0.569
O10 -3.239 -0.523 -0.924
O11 -1.923 -1.969 0.374
H12 0.000 1.119 -2.577
H13 -1.827 1.122 -2.283
H14 0.640 -1.971 -1.641
H15 1.410 -0.391 -1.438
H16 1.383 -0.861 2.118
H17 1.089 1.304 -0.055
H18 2.025 1.203 2.891
H19 2.584 2.398 1.700
H20 -3.934 -0.944 -0.414
H21 -1.006 -2.159 0.598

C5=C6 E: O4 and C7 on opposite sides

N#CCC(=O)/C=C/[C@H](O)c1ccncc1:

atom x y z
N1 1.067 -4.068 -1.334
C2 1.393 -3.246 -2.080
C3 1.782 -2.179 -2.997
C4 1.202 -0.821 -2.592
O5 0.707 -0.109 -3.435
C6 1.321 -0.450 -1.166
C7 0.738 0.662 -0.714
C8 0.764 1.101 0.715
O9 1.630 0.245 1.433
C10 -0.642 1.086 1.277
C11 -1.324 2.263 1.557
C12 -2.619 2.186 2.062
N13 -3.252 1.038 2.301
C14 -2.584 -0.089 2.028
C15 -1.294 -0.120 1.518
H16 1.452 -2.407 -4.007
H17 2.871 -2.100 -2.995
H18 1.866 -1.101 -0.496
H19 0.178 1.284 -1.403
H20 1.133 2.133 0.745
H21 1.556 0.457 2.365
H22 -0.861 3.228 1.392
H23 -3.169 3.089 2.289
H24 -3.113 -1.013 2.224
H25 -0.805 -1.062 1.311

C8 [C@H]: H20, O9, C10 anticlockwise seen from C7
C6=C7 E: C4 and C8 on opposite sides

NC#CCOC(F)(F)F:

atom x y z
N1 0.407 -3.109 -1.585
C2 0.111 -1.912 -1.036
C3 -0.207 -0.846 -0.571
C4 -0.619 0.431 -0.029
O5 0.466 0.980 0.758
C6 0.194 2.163 1.316
F7 -0.094 3.108 0.410
F8 1.251 2.556 2.002
F9 -0.853 2.113 2.151
H10 0.559 -3.847 -0.917
H11 1.132 -3.078 -2.283
H12 -0.857 1.128 -0.830
H13 -1.492 0.314 0.612

COC(=O)/C=C/C(=O)CC(=O)O:

atom x y z
C1 -0.914 -1.396 4.204
O2 -0.253 -0.611 3.202
C3 -0.622 -0.892 1.949
O4 -1.434 -1.731 1.649
C5 0.099 -0.027 0.981
C6 -0.148 -0.136 -0.325
C7 0.548 0.725 -1.312
O8 1.388 1.537 -0.963
C9 0.127 0.543 -2.748
C10 0.912 1.240 -3.855
O11 0.694 0.976 -5.004
O12 1.814 2.149 -3.491
H13 -0.520 -1.049 5.151
H14 -0.697 -2.450 4.056
H15 -1.988 -1.240 4.150
H16 0.817 0.688 1.359
H17 -0.874 -0.858 -0.678
H18 0.095 -0.521 -2.986
H19 -0.909 0.884 -2.828
H20 1.860 2.170 -2.514

C5=C6 E: C3 and C7 on opposite sides

FCCO/C=C/C(F)F:

atom x y z
F1 1.313 -0.756 3.152
C2 0.699 0.415 2.748
C3 0.056 0.225 1.407
O4 1.082 0.131 0.435
C5 0.686 -0.073 -0.834
C6 -0.566 -0.223 -1.275
C7 -0.856 -0.441 -2.717
F8 0.259 -0.291 -3.478
F9 -1.763 0.483 -3.150
H10 1.456 1.195 2.706
H11 -0.059 0.671 3.489
H12 -0.549 -0.684 1.408
H13 -0.589 1.081 1.185
H14 1.530 -0.105 -1.506
H15 -1.428 -0.206 -0.627
H16 -1.274 -1.421 -2.941

C5=C6 E: O4 and C7 on opposite sides

CC(=O)OCC(=O)OC(C)=O:

atom x y z
C1 -2.554 2.182 0.629
C2 -1.271 1.628 0.099
O3 -1.104 1.115 -0.976
O4 -0.271 1.774 1.001
C5 0.956 1.211 0.580
C6 0.863 -0.298 0.518
O7 -0.005 -0.961 1.001
O8 1.957 -0.780 -0.122
C9 2.002 -2.113 -0.569
C10 0.729 -2.674 -1.119
O11 3.060 -2.655 -0.552
H12 -2.413 3.216 0.934
H13 -3.320 2.112 -0.134
H14 -2.848 1.612 1.508
H15 1.255 1.587 -0.396
H16 1.698 1.492 1.322
H17 0.130 -1.902 -1.596
H18 0.144 -3.093 -0.304
H19 0.990 -3.456 -1.825